Geometry and vibrations, calculated (gas phase, Å, at the energy minimum)

CP(C)/C=C/C=C/C=C\OC(F)(F)F, C9H12F3OP

Frequencies (harmonic, cm-1): 13, 22, 38, 52, 86, 103, 112, 168, 186, 201, 204, 226, 247, 251, 297, 345, 401, 432, 437, 501, 515, 583, 625, 643, 688, 722, 745, 748, 799, 802, 834, 884, 898, 909, 923, 930, 968, 973, 1025, 1068, 1146, 1157, 1211, 1214, 1253, 1276, 1306, 1314, 1318, 1325, 1329, 1332, 1440, 1467, 1467, 1476, 1482, 1616, 1670, 1707, 3024, 3026, 3091, 3112, 3112, 3129, 3130, 3140, 3148, 3175, 3193, 3234
Zero-point energy: 512 kJ/mol
Entropy at 298.15 K (vibrations below 60 cm^-1 counted as 60): 541.1 J/(mol K)
Rotational constants (GHz): 1.858, 0.131, 0.129

26
C9H12F3OP
C -3.95 1.92 -1.59
P -3.35 0.20 -1.34
C -3.50 -0.38 -3.08
C -1.57 0.52 -1.30
C -0.78 0.03 -0.32
C 0.65 0.25 -0.25
C 1.42 -0.25 0.74
C 2.84 -0.03 0.81
C 3.64 -0.50 1.77
O 3.11 -1.28 2.78
C 3.94 -1.56 3.80
F 3.28 -2.31 4.67
F 5.02 -2.24 3.39
F 4.38 -0.47 4.42
H -3.82 2.49 -0.66
H -3.42 2.43 -2.39
H -5.01 1.90 -1.82
H -4.55 -0.46 -3.35
H -3.01 0.30 -3.78
H -3.05 -1.36 -3.18
H -1.12 1.12 -2.08
H -1.23 -0.57 0.46
H 1.10 0.85 -1.03
H 0.96 -0.84 1.52
H 3.32 0.56 0.03
H 4.71 -0.33 1.81

CP(C)/C=C/C=C\C=C\OC(F)(F)F, C9H12F3OP

Frequencies (harmonic, cm-1): 13, 23, 40, 53, 89, 107, 121, 147, 168, 197, 211, 227, 249, 286, 299, 313, 378, 414, 439, 479, 493, 616, 625, 660, 688, 705, 722, 757, 813, 821, 834, 852, 893, 904, 930, 932, 968, 981, 1012, 1044, 1161, 1162, 1210, 1224, 1251, 1276, 1297, 1314, 1324, 1328, 1337, 1368, 1448, 1467, 1467, 1476, 1482, 1609, 1664, 1711, 3024, 3026, 3090, 3112, 3113, 3129, 3130, 3152, 3160, 3174, 3202, 3211
Zero-point energy: 512 kJ/mol
Entropy at 298.15 K (vibrations below 60 cm^-1 counted as 60): 542.1 J/(mol K)
Rotational constants (GHz): 1.695, 0.135, 0.133

26
C9H12F3OP
C -2.51 2.70 -2.63
P -2.43 0.94 -2.08
C -2.55 0.14 -3.73
C -0.64 0.80 -1.83
C -0.11 0.30 -0.70
C 1.32 0.18 -0.48
C 1.91 -0.31 0.63
C 1.22 -0.81 1.81
C 1.90 -1.27 2.86
O 1.21 -1.74 3.96
C 1.98 -2.18 4.98
F 1.18 -2.60 5.94
F 2.78 -1.23 5.46
F 2.77 -3.19 4.60
H -1.79 2.91 -3.42
H -3.51 2.91 -2.99
H -2.30 3.35 -1.78
H -3.56 0.29 -4.13
H -1.83 0.56 -4.44
H -2.38 -0.93 -3.64
H 0.03 1.13 -2.63
H -0.78 -0.02 0.08
H 1.96 0.52 -1.28
H 2.99 -0.34 0.67
H 0.14 -0.82 1.85
H 2.98 -1.29 2.92